# Enthalpies of isomers (computed, isolated molecules, 298.15 K, machine-learned potential, ±0.3 kcal/mol)

## C5H4BrNO3

| isomer | ΔH relative to the lowest isomer listed (kcal/mol) |
| --- | --- |
| C=C/C=C(/Br)C(=O)[N+](=O)[O-] | 2.4 |
| C=C/C=C(\Br)C(=O)[N+](=O)[O-] | 0.0 |

## C12H15ClFNO3S

| isomer | ΔH relative to the lowest isomer listed (kcal/mol) |
| --- | --- |
| CNc1cc(OC)c(S(=O)(=O)[C@H]2CC[C@H]2Cl)cc1F | 3.7 |
| CNc1cc(OC)c(S(=O)(=O)[C@H]2CC[C@@H]2Cl)cc1F | 0.0 |

## C11H18N6OS

| isomer | ΔH relative to the lowest isomer listed (kcal/mol) |
| --- | --- |
| Cn1nccc1/N=N/[C@]12CCS[C@@H]1C[C@@H](NN)OC2 | 5.2 |
| Cn1nccc1/N=N/[C@]12CCS[C@H]1C[C@@H](NN)OC2 | 4.0 |
| Cn1nccc1/N=N/[C@]12CCS[C@@H]1C[C@H](NN)OC2 | 3.5 |
| Cn1nccc1/N=N/[C@]12CCS[C@H]1C[C@H](NN)OC2 | 0.0 |